## Calculated tautomeric equilibria (gas phase, 298.15 K, ±2 kJ/mol)

tautomer A                tautomer B                ΔH (A to B) (kJ/mol)  ΔG (A to B) (kJ/mol)
O=C(CB(O)O)OCC1CCC1       OB(O)C=C(O)OCC1CCC1       81                    82
O=C(CBr)OCBr              OC(=CBr)OCBr              90                    91
O=C(CBr)OCC(F)(F)F        OC(=CBr)OCC(F)(F)F        98                    99
O=C(CBr)OCC1CC1           OC(=CBr)OCC1CC1           100                   102
O=C(CBr)OCCc1ccccc1       OC(=CBr)OCCc1ccccc1       100                   101
O=C(CBr)OCCl              OC(=CBr)OCCl              91                    92
O=C(CBr)OCF               OC(=CBr)OCF               91                    93
O=C(CBr)OCOc1ccccc1       OC(=CBr)OCOc1ccccc1       90                    91
O=C(CBr)OCc1ccccc1        OC(=CBr)OCc1ccccc1        97                    98
O=C(CBr)OCc1ccncc1        OC(=CBr)OCc1ccncc1        97                    97
O=C(CC(F)(F)F)OCBr        OC(=CC(F)(F)F)OCBr        89                    91
O=C(CC(F)(F)F)OCC(F)(F)F  OC(=CC(F)(F)F)OCC(F)(F)F  97                    99